Proton affinities (calculated, isolated molecules, 298.15 K, ±1.8 kJ/mol)

O=C(O)c1ccc2ccc(C3CC3)cc2n1:

ion formed: atom, proton affinity (kJ/mol)
- O=C(O)c1ccc2ccc(C3CC3)cc2[nH+]1: N, 952.7
- OC(=[OH+])c1ccc2ccc(C3CC3)cc2n1: O, 867.9

Oc1cc(F)[nH]n1:

- Oc1cc(F)[nH][nH+]1: N, 871.8
- [OH2+]c1cc(F)[nH]n1: O, 709.3

C=C(C)CC(=O)Cl:

- C=C(C)CC(=[OH+])Cl: O, 772.0